Computed proton affinities (gas phase, 298.15 K, from a machine-learned potential, ±0.5 kcal/mol)

CC(C=O)c1ccccc1:

{"ion_formed": "CC(C=[OH+])c1ccccc1", "atom": "O", "proton_affinity_kcal_per_mol": 195.5}

FC(F)(F)OCc1ccccn1:

{"ion_formed": "FC(F)(F)OCc1cccc[nH+]1", "atom": "N", "proton_affinity_kcal_per_mol": 220.7}

CC(=O)C(O)C(O)Cc1ccc(N)cc1:

{"ion_formed": "CC(=O)C(O)C(O)Cc1ccc([NH3+])cc1", "atom": "N", "proton_affinity_kcal_per_mol": 211.1}
{"ion_formed": "CC(=[OH+])C(O)C(O)Cc1ccc(N)cc1", "atom": "O", "proton_affinity_kcal_per_mol": 206.9}
{"ion_formed": "CC(=O)C([OH2+])C(O)Cc1ccc(N)cc1", "atom": "O", "proton_affinity_kcal_per_mol": 205.2}